Relaxed molecules, calculated positions (Å). Atoms in the order of the SMILES, hydrogens last

{"atoms": ["O", "C", "N", "C", "C", "C", "C", "C", "C", "C", "C", "C", "H", "H", "H", "H", "H", "H", "H", "H", "H", "H", "H", "H", "H", "H", "H"],
 "positions": [[-2.031, 1.911, 1.494], [-1.751, 0.996, 0.763], [-2.112, 0.691, -0.519], [-1.34, -0.554, -0.603], [-0.317, -0.601, -1.691], [0.25, -1.939, -2.072], [-0.692, -1.231, -3.005], [-0.866, -0.259, 0.856], [0.599, -0.024, 1.137], [1.328, 1.223, 0.571], [2.067, 1.346, 1.921], [0.958, 0.478, 2.555], [-2.756, 1.135, -1.153], [-1.978, -1.439, -0.666], [0.352, 0.246, -1.736], [1.294, -1.988, -2.343], [-0.125, -2.804, -1.545], [-0.285, -0.801, -3.907], [-1.693, -1.628, -3.099], [-1.272, -0.975, 1.572], [1.17, -0.924, 0.899], [0.635, 2.051, 0.424], [1.932, 1.093, -0.324], [3.02, 0.818, 1.9], [2.219, 2.344, 2.324], [1.245, -0.265, 3.297], [0.153, 1.097, 2.949]]}

SMILES: O=C1N[C@@H](C2CC2)[C@H]1C1CCC1

{"atoms": ["C", "O", "C", "C", "C", "C", "C", "C", "O", "N", "O", "O", "C", "C", "H", "H", "H", "H", "H", "H", "H", "H", "H", "H", "H"],
 "positions": [[0.888, 0.212, 4.052], [-0.17, -0.404, 3.344], [-0.053, -0.469, 1.995], [1.037, 0.012, 1.275], [1.047, -0.104, -0.113], [-0.007, -0.696, -0.8], [-0.013, -0.757, -2.301], [-0.709, 0.451, -2.932], [-2.002, 0.649, -2.523], [0.141, 1.676, -2.598], [1.208, 1.767, -3.185], [-0.268, 2.433, -1.738], [-1.089, -1.182, -0.059], [-1.117, -1.071, 1.321], [1.018, 1.25, 3.743], [0.606, 0.178, 5.099], [1.825, -0.329, 3.91], [1.874, 0.476, 1.772], [1.897, 0.28, -0.664], [-0.557, -1.635, -2.647], [1.001, -0.807, -2.697], [-0.693, 0.397, -4.016], [-2.0, 0.779, -1.567], [-1.914, -1.659, -0.57], [-1.95, -1.447, 1.897]]}

SMILES: COc1ccc(C[C@@H](O)[N+](=O)[O-])cc1

{"atoms": ["C", "C", "C", "O", "C", "O", "C", "C", "C", "H", "H", "H", "H", "H", "H", "H", "H", "H", "H", "H", "H"],
 "positions": [[3.699, 0.084, 0.122], [3.153, 0.545, -1.001], [1.695, 0.74, -1.241], [0.964, 0.342, -0.079], [-0.37, 0.493, -0.172], [-0.921, 0.91, -1.158], [-1.049, 0.106, 1.116], [-2.546, -0.107, 0.953], [-2.87, -1.351, 0.139], [4.769, -0.022, 0.207], [3.09, -0.192, 0.97], [3.784, 0.817, -1.839], [1.472, 1.785, -1.466], [1.358, 0.153, -2.097], [-0.557, -0.786, 1.508], [-0.84, 0.909, 1.826], [-2.992, -0.188, 1.945], [-2.977, 0.771, 0.475], [-2.449, -1.28, -0.862], [-3.946, -1.484, 0.039], [-2.467, -2.245, 0.618]]}

SMILES: C=CCOC(=O)CCC

{"atoms": ["C", "N", "C", "C", "N", "C", "C", "C", "Br", "H", "H", "H", "H", "H", "H", "H", "H", "H", "H", "H", "H", "H"],
 "positions": [[0.213, -1.528, -0.898], [1.042, -0.893, 0.112], [2.429, -1.288, -0.047], [0.931, 0.555, 0.058], [-0.368, 1.046, 0.432], [-0.846, 0.692, 1.747], [-1.298, 1.283, -0.553], [-2.627, 1.324, -0.383], [-3.754, 1.774, -1.828], [0.304, -2.609, -0.81], [-0.831, -1.257, -0.754], [0.507, -1.237, -1.918], [2.512, -2.369, 0.052], [3.038, -0.824, 0.728], [2.84, -1.002, -1.028], [1.673, 0.958, 0.75], [1.154, 0.946, -0.947], [0.006, 0.592, 2.416], [-1.503, 1.478, 2.12], [-1.394, -0.255, 1.747], [-0.879, 1.473, -1.534], [-3.148, 1.139, 0.539]]}

SMILES: CN(C)CN(C)/C=C/Br